Calculated electron affinities of radicals (gas phase, 298.15 K, machine-learned potential, ±0.02 eV):

radical	anion	electron affinity (eV)
COc1ccc(C2=CC=C[N]2)cc1	COc1ccc(-c2ccc[n-]2)cc1	2.165
COC1=CC=C(C#N)[N]1	COc1ccc(C#N)[n-]1	2.643
COC1=CC=C(C(C)(C)C)[N]1	COc1ccc(C(C)(C)C)[n-]1	1.731